Distorted molecules, calculated positions (Å), displacements from the relaxed shape (Å), forces (kcal/mol/Å, ±0.2) and work on the way back, half of force times distance (kcal/mol). Atoms in the order of the SMILES, hydrogens last

## CO[C@H]1C[C@@H]1/C=C\Cc1ccccc1

30
positions, displacements, forces, work
C 0.808 0.586 2.277 -0.006 -0.018 -0.003 28.2 1.6 10.8 0.1
O 2.132 0.532 1.804 -0.008 0.007 0.020 10.6 4.0 -31.2 0.3
C 2.215 1.104 0.502 -0.028 0.009 -0.023 26.9 -41.2 16.5 0.8
C 3.304 0.517 -0.347 0.015 -0.023 0.017 -40.3 67.7 -37.9 1.4
C 1.832 0.269 -0.714 0.008 0.002 -0.043 28.0 -4.6 49.3 1.0
C 1.211 0.912 -1.813 0.026 -0.007 0.008 -52.5 -2.1 -50.3 0.9
C 0.101 0.440 -2.468 -0.010 -0.017 0.002 32.1 17.5 9.2 0.3
C -0.612 -0.829 -2.130 -0.003 -0.011 -0.022 6.7 7.5 48.3 0.6
C -1.346 -0.769 -0.762 0.004 -0.004 0.027 3.7 -7.0 -30.1 0.4
C -1.425 -1.895 0.044 -0.050 -0.016 -0.004 34.1 -12.4 -4.3 0.7
C -2.048 -1.819 1.274 0.017 0.033 0.018 -17.1 -28.6 8.8 0.5
C -2.759 -0.696 1.644 -0.013 0.008 0.001 6.8 11.9 -16.1 0.0
C -2.750 0.418 0.794 -0.022 0.004 -0.021 10.0 -20.9 18.0 0.3
C -2.018 0.374 -0.373 0.015 -0.009 0.016 -7.7 6.4 -1.7 0.1
H 0.798 0.180 3.264 -0.016 0.042 0.003 -1.0 -12.6 11.8 0.2
H 0.536 1.595 2.360 0.042 -0.050 -0.014 -17.6 36.6 1.3 1.3
H 0.167 0.086 1.619 0.050 0.007 -0.004 -27.2 -20.0 -18.9 0.7
H 2.037 2.142 0.462 0.005 -0.017 -0.025 -5.4 26.0 0.0 0.2
H 3.820 1.211 -1.031 0.002 -0.006 -0.013 -4.2 -10.7 12.1 0.1
H 3.854 -0.255 0.029 -0.011 0.026 -0.002 27.5 -43.1 21.9 0.7
H 1.487 -0.680 -0.390 0.010 0.043 0.018 -9.0 -18.1 -1.6 0.4
H 1.606 1.860 -2.143 -0.020 0.005 0.006 4.3 3.3 -1.1 0.0
H -0.279 1.014 -3.307 -0.001 -0.021 -0.009 0.8 0.9 3.5 0.0
H 0.091 -1.645 -2.011 -0.009 0.003 0.060 3.8 -6.1 -8.6 0.3
H -1.322 -1.059 -2.880 -0.003 0.004 0.020 -14.5 -8.9 -18.4 0.2
H -0.840 -2.803 -0.225 0.001 -0.028 0.018 -15.4 16.3 3.3 0.2
H -2.097 -2.719 1.896 -0.032 0.005 0.000 3.8 10.1 -3.0 0.0
H -3.295 -0.687 2.560 -0.015 -0.010 -0.023 -7.6 2.5 13.9 0.1
H -3.222 1.312 1.111 0.030 -0.001 0.002 -11.8 15.4 1.0 0.2
H -2.013 1.238 -1.003 -0.005 -0.025 0.014 4.0 8.9 -6.9 0.2

Sum of the work: 12.4 kcal/mol. Energy above the relaxed shape: 12.3 kcal/mol

## CO/C(CC(F)F)=N\CF

18
positions, displacements, forces, work
C -0.154 -2.063 -0.216 -0.089 0.089 -0.064 38.3 -78.1 81.8 7.8
O -0.859 -0.871 -0.154 -0.022 0.082 0.055 -89.9 -231.2 -112.3 11.6
C -0.367 0.057 0.356 -0.026 -0.147 0.066 -31.7 386.5 54.0 26.2
C 0.951 0.320 0.874 -0.115 0.042 0.055 58.0 40.7 11.6 2.2
C 1.976 0.783 -0.195 -0.019 -0.051 0.037 -47.9 104.6 -40.2 3.0
F 3.212 0.938 0.269 -0.044 0.037 0.006 18.0 -27.8 13.6 0.9
F 1.981 -0.058 -1.303 -0.055 -0.058 0.008 3.2 14.4 29.4 0.4
N -1.080 1.308 0.203 -0.038 0.050 -0.073 48.6 -61.3 10.8 2.9
C -2.396 1.356 -0.445 -0.040 0.189 -0.167 8.6 -174.7 83.5 23.7
F -3.081 2.404 -0.120 -0.121 0.007 0.047 -12.8 61.8 -11.6 -0.7
H -0.657 -2.921 -0.646 0.008 -0.020 0.011 -10.4 16.6 -10.9 0.3
H 0.165 -2.460 0.838 0.066 0.000 -0.042 -37.5 16.1 -19.4 0.8
H 0.880 -2.044 -0.458 -0.004 -0.008 0.211 14.5 22.2 -44.2 4.8
H 1.362 -0.538 1.199 -0.097 0.143 0.051 35.9 -79.3 28.6 6.7
H 1.100 0.967 1.800 0.032 -0.001 0.142 -23.3 -7.0 -37.4 3.0
H 1.743 1.958 -0.545 0.041 0.137 0.037 -2.8 -78.4 9.3 5.3
H -3.038 0.404 0.250 -0.068 -0.042 -0.011 32.8 46.2 -49.3 1.8
H -2.423 0.937 -1.469 -0.098 0.031 -0.132 -1.5 28.5 2.7 -0.3

Sum of the work: 100.1 kcal/mol. Energy above the relaxed shape: 104.1 kcal/mol

## CC(=O)NC1=CCC[C@H]1C(F)F

23
positions, displacements, forces, work
C 1.240 3.385 -0.351 -0.050 -0.008 -0.027 31.0 -8.8 13.7 0.9
C 0.475 2.301 0.369 0.030 -0.066 -0.022 -106.9 156.4 147.1 8.4
O -0.313 2.701 1.414 -0.001 0.049 0.118 80.4 -49.4 -102.5 7.3
N 0.474 1.127 -0.089 -0.113 0.037 0.002 65.8 -134.5 -117.4 6.3
C -0.143 -0.091 0.234 -0.033 -0.057 -0.122 -70.6 132.4 135.4 10.9
C -0.989 -0.194 1.299 0.037 -0.061 -0.029 -25.7 88.2 -14.4 3.0
C -1.423 -1.509 1.496 0.007 0.054 -0.049 -38.5 -122.5 78.3 5.4
C -0.877 -2.331 0.326 0.009 -0.046 0.023 42.5 30.2 20.6 0.3
C 0.202 -1.327 -0.190 -0.031 0.055 0.052 74.9 -119.3 -108.0 7.2
C 0.289 -1.330 -1.782 0.029 0.069 -0.035 -18.6 -96.2 81.5 5.0
F 1.360 -0.719 -2.191 0.058 -0.076 0.030 26.3 33.7 -25.4 0.9
F 0.487 -2.695 -2.078 0.017 -0.035 0.120 -6.7 24.1 -11.2 1.2
H 1.372 4.244 0.408 -0.040 -0.010 0.083 -2.9 -31.6 -37.7 1.3
H 2.222 2.907 -0.677 -0.043 -0.091 -0.073 -19.6 24.3 9.8 1.0
H 0.717 3.664 -1.284 -0.059 -0.047 -0.053 2.6 3.4 15.1 0.6
H 1.159 0.925 -0.892 -0.065 -0.027 -0.037 -29.4 23.2 37.0 0.0
H -1.538 0.618 1.837 -0.168 -0.078 -0.084 29.9 -10.1 -14.0 1.5
H -2.550 -1.679 1.691 -0.043 0.008 0.043 36.1 13.0 -14.4 1.0
H -1.002 -1.980 2.485 -0.023 -0.028 0.023 -9.8 22.5 -31.5 0.6
H -1.613 -2.320 -0.389 0.064 0.033 0.059 -41.3 -9.0 -43.4 2.8
H -0.515 -3.356 0.480 0.022 -0.061 -0.020 -2.2 13.4 3.8 0.5
H 1.244 -1.635 0.095 0.020 0.072 0.003 -14.8 3.6 -1.2 0.0
H -0.663 -1.044 -2.185 -0.008 -0.025 0.018 -2.5 13.1 -21.2 0.3

Sum of the work: 66.4 kcal/mol. Energy above the relaxed shape: 66.5 kcal/mol